## Tautomers, calculated (gas phase, 298.15 K, ±1.5 to 4 kJ/mol)

{"tautomer_a": "CC1CSCCCC1=C(O)O", "tautomer_b": "CC1CSCCCC1C(=O)O", "delta_h_a_to_b_kj_per_mol": -98, "delta_g_a_to_b_kj_per_mol": -95}
{"tautomer_a": "CC1Cc2c(C(C)(C)C)oc(N=c3[nH]cccc3S)c21", "tautomer_b": "CC1Cc2c(C(C)(C)C)oc(Nc3ncccc3S)c21", "delta_h_a_to_b_kj_per_mol": -23, "delta_g_a_to_b_kj_per_mol": -25}
{"tautomer_a": "CC1=C2C(=NC3=C(S)CC=CN3)OC(C(C)(C)C)=C2C1", "tautomer_b": "CC1Cc2c(C(C)(C)C)oc(Nc3ncccc3S)c21", "delta_h_a_to_b_kj_per_mol": -148, "delta_g_a_to_b_kj_per_mol": -145}
{"tautomer_a": "CC1=C2C(=NC3NC=CC=C3S)OC(C(C)(C)C)=C2C1", "tautomer_b": "CC1Cc2c(C(C)(C)C)oc(Nc3ncccc3S)c21", "delta_h_a_to_b_kj_per_mol": -162, "delta_g_a_to_b_kj_per_mol": -159}
{"tautomer_a": "CC1Cc2c(C(C)(C)C)oc(N=C3NC=CCC3=S)c21", "tautomer_b": "CC1Cc2c(C(C)(C)C)oc(Nc3ncccc3S)c21", "delta_h_a_to_b_kj_per_mol": -104, "delta_g_a_to_b_kj_per_mol": -104}
{"tautomer_a": "CC(=C1C=CC(C(N)=O)=CN1)C1CC(C)Cc2c1ccc1c2CC1", "tautomer_b": "CC1Cc2c(ccc3c2CC3)C(C(C)c2ccc(C(N)=O)cn2)C1", "delta_h_a_to_b_kj_per_mol": -74, "delta_g_a_to_b_kj_per_mol": -72}
{"tautomer_a": "CC(=c1ccc(=C(N)O)cn1)C1CC(C)Cc2c1ccc1c2CC1", "tautomer_b": "CC1Cc2c(ccc3c2CC3)C(C(C)c2ccc(C(N)=O)cn2)C1", "delta_h_a_to_b_kj_per_mol": -160, "delta_g_a_to_b_kj_per_mol": -158}
{"tautomer_a": "CC(=C1C=CC(C(=N)O)C=N1)C1CC(C)Cc2c1ccc1c2CC1", "tautomer_b": "CC1Cc2c(ccc3c2CC3)C(C(C)c2ccc(C(N)=O)cn2)C1", "delta_h_a_to_b_kj_per_mol": -157, "delta_g_a_to_b_kj_per_mol": -155}
{"tautomer_a": "CC(=C1C=CC(C(=N)O)=CN1)C1CC(C)Cc2c1ccc1c2CC1", "tautomer_b": "CC1Cc2c(ccc3c2CC3)C(C(C)c2ccc(C(N)=O)cn2)C1", "delta_h_a_to_b_kj_per_mol": -124, "delta_g_a_to_b_kj_per_mol": -123}
{"tautomer_a": "CC1Cc2c(C(F)(F)F)n[nH]c2CN1", "tautomer_b": "CC1Cc2c(n[nH]c2C(F)(F)F)CN1", "delta_h_a_to_b_kj_per_mol": 1, "delta_g_a_to_b_kj_per_mol": 1}
{"tautomer_a": "CC1Cc2cccc(C(=O)c3nc[nH]n3)c2CC1C(=O)O", "tautomer_b": "CC1Cc2cccc(C(=O)c3nnc[nH]3)c2CC1C(=O)O", "delta_h_a_to_b_kj_per_mol": -2, "delta_g_a_to_b_kj_per_mol": -1}
{"tautomer_a": "CC1Cc2cccc(C(O)=C3N=CN=N3)c2CC1=C(O)O", "tautomer_b": "CC1Cc2cccc(C(=O)c3nnc[nH]3)c2CC1C(=O)O", "delta_h_a_to_b_kj_per_mol": -183, "delta_g_a_to_b_kj_per_mol": -183}
{"tautomer_a": "CC1Cc2cccc(C(=O)c3ncn[nH]3)c2CC1=C(O)O", "tautomer_b": "CC1Cc2cccc(C(=O)c3nnc[nH]3)c2CC1C(=O)O", "delta_h_a_to_b_kj_per_mol": -87, "delta_g_a_to_b_kj_per_mol": -90}
{"tautomer_a": "CC1Cc2cccc(C(=O)c3ncn[nH]3)c2CC1C(=O)O", "tautomer_b": "CC1Cc2cccc(C(=O)c3nnc[nH]3)c2CC1C(=O)O", "delta_h_a_to_b_kj_per_mol": 17, "delta_g_a_to_b_kj_per_mol": 17}
{"tautomer_a": "CC1CC2=CC=CNC2=NC1O", "tautomer_b": "CC1Cc2cccnc2NC1O", "delta_h_a_to_b_kj_per_mol": -51, "delta_g_a_to_b_kj_per_mol": -51}
{"tautomer_a": "CC1NC(CCC=C2N=C(B(O)O)NS2)CCC1O", "tautomer_b": "CC1NC(CCCc2nc(B(O)O)ns2)CCC1O", "delta_h_a_to_b_kj_per_mol": -109, "delta_g_a_to_b_kj_per_mol": -109}
{"tautomer_a": "CC1NC(CCC=C2NC(B(O)O)=NS2)CCC1O", "tautomer_b": "CC1NC(CCCc2nc(B(O)O)ns2)CCC1O", "delta_h_a_to_b_kj_per_mol": -69, "delta_g_a_to_b_kj_per_mol": -68}
{"tautomer_a": "CC1NCC(=[N+]([O-])O)O1", "tautomer_b": "CC1NCC([N+](=O)[O-])O1", "delta_h_a_to_b_kj_per_mol": -70, "delta_g_a_to_b_kj_per_mol": -68}
{"tautomer_a": "CC1NCCC1=CO", "tautomer_b": "CC1NCCC1C=O", "delta_h_a_to_b_kj_per_mol": -31, "delta_g_a_to_b_kj_per_mol": -32}
{"tautomer_a": "CC1NCCCC1OC(=O)c1cccc2[nH]cnc12", "tautomer_b": "CC1NCCCC1OC(=O)c1cccc2nc[nH]c12", "delta_h_a_to_b_kj_per_mol": -29, "delta_g_a_to_b_kj_per_mol": -28}
{"tautomer_a": "CC1NCCCC1OC(=O)C1C=CC=C2N=CN=C21", "tautomer_b": "CC1NCCCC1OC(=O)c1cccc2nc[nH]c12", "delta_h_a_to_b_kj_per_mol": -174, "delta_g_a_to_b_kj_per_mol": -172}
{"tautomer_a": "CC1OCNC(NC(O)=C2CCSCC2)CC1Cc1nnn[nH]1", "tautomer_b": "CC1OCNC(NC(=O)C2CCSCC2)CC1Cc1nn[nH]n1", "delta_h_a_to_b_kj_per_mol": -102, "delta_g_a_to_b_kj_per_mol": -103}
{"tautomer_a": "CC1OCNC(N=C(O)C2CCSCC2)CC1Cc1nn[nH]n1", "tautomer_b": "CC1OCNC(NC(=O)C2CCSCC2)CC1Cc1nn[nH]n1", "delta_h_a_to_b_kj_per_mol": -45, "delta_g_a_to_b_kj_per_mol": -47}